**Conformers of Clc1nc(C#C[C@H]2CNC[C@H]3CCCC[C@@H]32)ns1, calculated (isolated molecules, atoms numbered as in the SMILES, hydrogens last, ±0.4 kJ/mol)**

| conformer | shape | energy above the lowest (kJ/mol) |
| --- | --- | --- |
| 1 | C6 on C7 equatorial; C12 on C11 equatorial; C15 on C16 equatorial; C10 on C11 equatorial; C7 on C16 equatorial | 0.0 |
| 2 | C6 on C7 equatorial; C12 on C11 equatorial; C15 on C16 equatorial; C10 on C11 equatorial; C7 on C16 equatorial | 1.4 |
| 3 | differs in other angles | 25.2 |
| 4 | differs in other angles | 27.0 |
| 5 | differs in other angles | 27.3 |